Effects of one substituent, calculated (isolated molecules, 298.15 K, ±0.5 kcal/mol)

Bond dissociation enthalpy

| substituent | molecule | product | bond dissociation enthalpy (kcal/mol) |
| --- | --- | --- | --- |
| acetamido | CC(=O)Nc1ccc(C(C)=O)[nH]1 | CC(=O)NC1=CC=C(C(C)=O)[N]1 + [H] | 88.0 |
| methylthio | CSc1ccc(C(C)=O)[nH]1 | CSC1=CC=C(C(C)=O)[N]1 + [H] | 89.3 |
| acetoxy | CC(=O)Oc1ccc(C(C)=O)[nH]1 | CC(=O)OC1=CC=C(C(C)=O)[N]1 + [H] | 91.4 |
| H | CC(=O)c1ccc[nH]1 | CC(=O)C1=CC=C[N]1 + [H] | 98.5 |
| cyano | CC(=O)c1ccc(C#N)[nH]1 | CC(=O)C1=CC=C(C#N)[N]1 + [H] | 98.7 |
| dihydroxyboryl | CC(=O)c1ccc(B(O)O)[nH]1 | CC(=O)C1=CC=C(B(O)O)[N]1 + [H] | 99.2 |
| methylsulfonyl | CC(=O)c1ccc(S(C)(=O)=O)[nH]1 | CC(=O)C1=CC=C(S(C)(=O)=O)[N]1 + [H] | 99.9 |
| acetyl | CC(=O)c1ccc(C(C)=O)[nH]1 | CC(=O)C1=CC=C(C(C)=O)[N]1 + [H] | 100.0 |

| substituent | molecule | product | bond dissociation enthalpy (kcal/mol) |
| --- | --- | --- | --- |
| trimethylsilyl | C[Si](C)(C)c1ccc(O)cc1 | C[Si](C)(C)c1c[c]c(O)cc1 + [H] | 112.7 |
| dimethylamino | CN(C)c1ccc(O)cc1 | CN(C)c1c[c]c(O)cc1 + [H] | 112.8 |
| aminomethyl | NCc1ccc(O)cc1 | NCc1c[c]c(O)cc1 + [H] | 112.9 |
| isopropyl | CC(C)c1ccc(O)cc1 | CC(C)c1c[c]c(O)cc1 + [H] | 112.9 |
| benzyl | Oc1ccc(Cc2ccccc2)cc1 | Oc1[c]cc(Cc2ccccc2)cc1 + [H] | 113.0 |
| ethyl | CCc1ccc(O)cc1 | CCc1c[c]c(O)cc1 + [H] | 113.0 |
| methyl | Cc1ccc(O)cc1 | Cc1c[c]c(O)cc1 + [H] | 113.0 |
| amino | Nc1ccc(O)cc1 | Nc1c[c]c(O)cc1 + [H] | 113.1 |
| methoxy | COc1ccc(O)cc1 | COc1c[c]c(O)cc1 + [H] | 113.1 |
| methylthio | CSc1ccc(O)cc1 | CSc1c[c]c(O)cc1 + [H] | 113.1 |
| cyclopropyl | Oc1ccc(C2CC2)cc1 | Oc1[c]cc(C2CC2)cc1 + [H] | 113.1 |
| acetamido | CC(=O)Nc1ccc(O)cc1 | CC(=O)Nc1c[c]c(O)cc1 + [H] | 113.2 |
| methylperoxy | COOc1ccc(O)cc1 | COOc1c[c]c(O)cc1 + [H] | 113.2 |
| H | Oc1ccccc1 | Oc1[c]cccc1 + [H] | 113.2 |
| acetyl | CC(=O)c1ccc(O)cc1 | CC(=O)c1c[c]c(O)cc1 + [H] | 113.2 |
| hydroxy | Oc1ccc(O)cc1 | Oc1[c]cc(O)cc1 + [H] | 113.2 |
| mercapto | Oc1ccc(S)cc1 | Oc1[c]cc(S)cc1 + [H] | 113.2 |
| 2-thienyl | Oc1ccc(-c2cccs2)cc1 | Oc1[c]cc(-c2cccs2)cc1 + [H] | 113.3 |
| carboxymethyl | O=C(O)Cc1ccc(O)cc1 | O=C(O)Cc1c[c]c(O)cc1 + [H] | 113.3 |
| formyl | O=Cc1ccc(O)cc1 | O=Cc1c[c]c(O)cc1 + [H] | 113.4 |
| carbamoyl | NC(=O)c1ccc(O)cc1 | NC(=O)c1c[c]c(O)cc1 + [H] | 113.4 |
| acetoxy | CC(=O)Oc1ccc(O)cc1 | CC(=O)Oc1c[c]c(O)cc1 + [H] | 113.5 |
| ethynyl | C#Cc1ccc(O)cc1 | C#Cc1c[c]c(O)cc1 + [H] | 113.5 |
| chloro | Oc1ccc(Cl)cc1 | Oc1[c]cc(Cl)cc1 + [H] | 113.5 |
| fluoro | Oc1ccc(F)cc1 | Oc1[c]cc(F)cc1 + [H] | 113.5 |
| methoxycarbonyl | COC(=O)c1ccc(O)cc1 | COC(=O)c1c[c]c(O)cc1 + [H] | 113.6 |
| dimethoxyphosphoryloxy | COP(=O)(OC)Oc1ccc(O)cc1 | COP(=O)(OC)Oc1c[c]c(O)cc1 + [H] | 113.6 |
| methylsulfonyloxy | CS(=O)(=O)Oc1ccc(O)cc1 | CS(=O)(=O)Oc1c[c]c(O)cc1 + [H] | 113.7 |
| carboxy | O=C(O)c1ccc(O)cc1 | O=C(O)c1c[c]c(O)cc1 + [H] | 113.7 |
| azidocarbonyl | [N-]=[N+]=NC(=O)c1ccc(O)cc1 | [N-]=[N+]=NC(=O)c1c[c]c(O)cc1 + [H] | 113.7 |
| methylsulfonyl | CS(=O)(=O)c1ccc(O)cc1 | CS(=O)(=O)c1c[c]c(O)cc1 + [H] | 113.8 |
| trifluoromethyl | Oc1ccc(C(F)(F)F)cc1 | Oc1[c]cc(C(F)(F)F)cc1 + [H] | 113.9 |
| cyano | N#Cc1ccc(O)cc1 | N#Cc1c[c]c(O)cc1 + [H] | 114.0 |
| nitro | O=[N+]([O-])c1ccc(O)cc1 | O=[N+]([O-])c1c[c]c(O)cc1 + [H] | 114.1 |
| hydroxymethyl | OCc1ccc(O)cc1 | OCc1c[c]c(O)cc1 + [H] | 114.4 |
| tert-butyl | CC(C)(C)c1ccc(O)cc1 | CC(C)(C)c1c[c]c(O)cc1 + [H] | 114.5 |
| vinyl | C=Cc1ccc(O)cc1 | C=Cc1c[c]c(O)cc1 + [H] | 114.6 |
| phenyl | Oc1ccc(-c2ccccc2)cc1 | Oc1[c]cc(-c2ccccc2)cc1 + [H] | 114.7 |
| bromo | Oc1ccc(Br)cc1 | Oc1[c]cc(Br)cc1 + [H] | 115.0 |
| azido | [N-]=[N+]=Nc1ccc(O)cc1 | [N-]=[N+]=Nc1c[c]c(O)cc1 + [H] | 115.0 |

Deprotonation enthalpy

| substituent | molecule | product | deprotonation enthalpy (kcal/mol) |
| --- | --- | --- | --- |
| nitro | N#CCOC(=O)C(O)[N+](=O)[O-] | N#CCOC(=O)C([O-])[N+](=O)[O-] | 332.2 |
| cyano | N#CCOC(=O)C(O)C#N | N#CCOC(=O)C([O-])C#N | 338.6 |
| fluoro | N#CCOC(=O)C(O)F | N#CCOC(=O)C([O-])F | 339.8 |
| trifluoromethyl | N#CCOC(=O)C(O)C(F)(F)F | N#CCOC(=O)C([O-])C(F)(F)F | 342.6 |
| acetamido | CC(=O)NC(O)C(=O)OCC#N | CC(=O)NC([O-])C(=O)OCC#N | 345.6 |
| methoxy | COC(O)C(=O)OCC#N | COC([O-])C(=O)OCC#N | 345.7 |
| hydroxy | N#CCOC(=O)C(O)O | N#CCOC(=O)C([O-])O | 345.8 |
| carbamoyl | N#CCOC(=O)C(O)C(N)=O | N#CCOC(=O)C([O-])C(N)=O | 347.2 |
| ethynyl | C#CC(O)C(=O)OCC#N | C#CC([O-])C(=O)OCC#N | 347.5 |
| formyl | N#CCOC(=O)C(O)C=O | N#CCOC(=O)C([O-])C=O | 349.4 |
| methoxycarbonyl | COC(=O)C(O)C(=O)OCC#N | COC(=O)C([O-])C(=O)OCC#N | 350.0 |
| acetyl | CC(=O)C(O)C(=O)OCC#N | CC(=O)C([O-])C(=O)OCC#N | 350.9 |
| hydroxymethyl | N#CCOC(=O)C(O)CO | N#CCOC(=O)C([O-])CO | 351.2 |
| amino | N#CCOC(=O)C(N)O | N#CCOC(=O)C(N)[O-] | 353.6 |
| phenyl | N#CCOC(=O)C(O)c1ccccc1 | N#CCOC(=O)C([O-])c1ccccc1 | 353.9 |
| dimethylamino | CN(C)C(O)C(=O)OCC#N | CN(C)C([O-])C(=O)OCC#N | 354.7 |
| methyl | CC(O)C(=O)OCC#N | CC([O-])C(=O)OCC#N | 355.1 |
| H | N#CCOC(=O)CO | N#CCOC(=O)C[O-] | 355.4 |
| benzyl | N#CCOC(=O)C(O)Cc1ccccc1 | N#CCOC(=O)C([O-])Cc1ccccc1 | 357.0 |
| aminomethyl | N#CCOC(=O)C(O)CN | N#CCOC(=O)C([O-])CN | 357.3 |
| cyclopropyl | N#CCOC(=O)C(O)C1CC1 | N#CCOC(=O)C([O-])C1CC1 | 357.6 |
| vinyl | C=CC(O)C(=O)OCC#N | C=CC([O-])C(=O)OCC#N | 358.0 |
| tert-butyl | CC(C)(C)C(O)C(=O)OCC#N | CC(C)(C)C([O-])C(=O)OCC#N | 358.1 |
| ethyl | CCC(O)C(=O)OCC#N | CCC([O-])C(=O)OCC#N | 359.5 |
| isopropyl | CC(C)C(O)C(=O)OCC#N | CC(C)C([O-])C(=O)OCC#N | 360.4 |